## Vibrations (calculated, isolated molecules, harmonic)

### CN(/C=C\C(N)=O)CC(F)F, C6H10F2N2O

Frequencies (harmonic, cm-1): 46, 65, 76, 108, 116, 174, 197, 232, 240, 298, 341, 398, 415, 438, 506, 542, 574, 580, 724, 770, 802, 830, 895, 953, 979, 1080, 1094, 1108, 1111, 1150, 1155, 1221, 1256, 1309, 1333, 1353, 1396, 1432, 1447, 1465, 1475, 1497, 1522, 1538, 1624, 1668, 1736, 3012, 3039, 3118, 3151, 3162, 3170, 3184, 3188, 3609, 3747
Zero-point energy: 440.5 kJ/mol
Entropy at 298.15 K (vibrations below 60 cm^-1 counted as 60): 454.7 J/(mol K)
Rotational constants (GHz): 1.523, 0.753, 0.538

### O=C(O)[C@H]1CNCO[C@@H]1B(O)O, C5H10BNO5

Frequencies (harmonic, cm-1): 36, 66, 86, 114, 148, 191, 277, 287, 305, 362, 433, 447, 476, 517, 558, 607, 614, 651, 671, 676, 761, 802, 838, 931, 944, 983, 1017, 1022, 1031, 1073, 1088, 1109, 1139, 1157, 1193, 1250, 1270, 1284, 1328, 1352, 1371, 1374, 1412, 1424, 1432, 1465, 1495, 1505, 1509, 1809, 2977, 3020, 3046, 3077, 3108, 3138, 3525, 3763, 3805, 3855
Zero-point energy: 461.8 kJ/mol
Entropy at 298.15 K (vibrations below 60 cm^-1 counted as 60): 441.7 J/(mol K)
Rotational constants (GHz): 1.034, 0.958, 0.559

### CCO[C@H]1OCC[C@H](C(=O)c2nc[nH]n2)[C@H]1NC, C11H18N4O3

Frequencies (harmonic, cm-1): 25, 37, 43, 48, 72, 94, 114, 131, 156, 180, 197, 232, 236, 252, 258, 280, 307, 318, 376, 424, 452, 483, 520, 567, 586, 611, 677, 687, 698, 769, 797, 819, 837, 860, 867, 917, 920, 946, 983, 990, 998, 1029, 1036, 1079, 1092, 1112, 1115, 1120, 1147, 1153, 1167, 1175, 1177, 1188, 1193, 1202, 1269, 1290, 1297, 1304, 1308, 1341, 1352, 1354, 1370, 1386, 1397, 1402, 1409, 1425, 1442, 1458, 1476, 1482, 1490, 1493, 1501, 1508, 1510, 1511, 1535, 1536, 1541, 1763, 2985, 3002, 3022, 3028, 3038, 3048, 3048, 3058, 3076, 3080, 3104, 3117, 3120, 3129, 3133, 3270, 3519, 3666
Zero-point energy: 797.6 kJ/mol
Entropy at 298.15 K (vibrations below 60 cm^-1 counted as 60): 566.5 J/(mol K)
Rotational constants (GHz): 0.663, 0.268, 0.241

### O=[N+]([O-])[C@H]1CC[C@H](O)NC1, C5H10N2O3

Frequencies (harmonic, cm-1): 40, 109, 150, 186, 310, 356, 372, 385, 440, 454, 538, 577, 659, 697, 774, 804, 832, 869, 900, 912, 947, 1001, 1051, 1060, 1088, 1147, 1162, 1207, 1242, 1279, 1294, 1338, 1361, 1371, 1385, 1400, 1403, 1417, 1445, 1476, 1487, 1497, 1502, 1601, 3028, 3047, 3062, 3071, 3101, 3106, 3126, 3128, 3550, 3819
Zero-point energy: 440.0 kJ/mol
Entropy at 298.15 K (vibrations below 60 cm^-1 counted as 60): 387.6 J/(mol K)
Rotational constants (GHz): 2.631, 1.028, 0.915

### Fc1ccc(CC=C=CC2CC2)cc1, C13H13F

Frequencies (harmonic, cm-1): 20, 21, 44, 69, 91, 142, 204, 238, 308, 328, 380, 410, 420, 425, 456, 503, 523, 645, 648, 721, 726, 768, 783, 827, 830, 844, 859, 871, 888, 922, 928, 953, 956, 973, 976, 1036, 1052, 1074, 1109, 1121, 1130, 1175, 1192, 1199, 1203, 1218, 1234, 1262, 1276, 1319, 1323, 1339, 1379, 1448, 1473, 1477, 1491, 1518, 1554, 1646, 1660, 2025, 3030, 3068, 3125, 3139, 3144, 3149, 3178, 3180, 3182, 3214, 3214, 3231, 3245
Zero-point energy: 578.6 kJ/mol
Entropy at 298.15 K (vibrations below 60 cm^-1 counted as 60): 478.4 J/(mol K)
Rotational constants (GHz): 0.843, 0.491, 0.354

### C=C/C=C(/C(=O)CN)[N+](=O)[O-], C6H8N2O3

Frequencies (harmonic, cm-1): 37, 54, 73, 111, 136, 168, 191, 213, 269, 290, 344, 364, 415, 493, 547, 650, 691, 738, 780, 856, 905, 917, 944, 954, 971, 1006, 1024, 1145, 1178, 1199, 1223, 1300, 1331, 1382, 1402, 1405, 1459, 1461, 1581, 1640, 1675, 1680, 1756, 3049, 3099, 3154, 3172, 3203, 3253, 3510, 3587
Zero-point energy: 376.7 kJ/mol
Entropy at 298.15 K (vibrations below 60 cm^-1 counted as 60): 449.1 J/(mol K)
Rotational constants (GHz): 1.761, 0.725, 0.548